Electron affinities of radicals (computed, isolated molecules, 298.15 K, machine-learned potential, ±0.6 kcal/mol)

{"radical": "O=C([N]C(F)C(F)(F)F)c1ccccc1", "anion": "O=C([N-]C(F)C(F)(F)F)c1ccccc1", "electron_affinity_kcal_per_mol": 89.0}